A molecule relaxed and distorted, calculated positions (Å). Atoms in the order of the SMILES, hydrogens last

**CO[C@H](C=O)Cc1ccco1**

Relaxed:
C1: at (-1.234, 0.502, -1.654)
O2: at (-1.826, 0.338, -0.377)
C3: at (-1.321, -0.750, 0.361)
C4: at (-2.495, -1.338, 1.123)
O5: at (-2.381, -2.016, 2.112)
C6: at (-0.197, -0.359, 1.320)
C7: at (1.008, 0.140, 0.617)
C8: at (1.637, 1.341, 0.577)
C9: at (2.719, 1.203, -0.353)
C10: at (2.661, -0.071, -0.807)
O11: at (1.626, -0.739, -0.226)
H12: at (-1.344, -0.408, -2.249)
H13: at (-1.766, 1.314, -2.140)
H14: at (-0.175, 0.758, -1.582)
H15: at (-0.960, -1.534, -0.318)
H16: at (-3.479, -1.098, 0.686)
H17: at (0.041, -1.231, 1.930)
H18: at (-0.562, 0.423, 1.986)
H19: at (1.357, 2.217, 1.134)
H20: at (3.439, 1.948, -0.640)
H21: at (3.256, -0.638, -1.499)

3.2 kcal/mol higher:
C1: at (-1.234, 0.502, -1.654)
O2: at (-1.826, 0.338, -0.377)
C3: at (-1.321, -0.750, 0.361)
C4: at (-2.495, -1.338, 1.123)
O5: at (-2.381, -2.016, 2.112)
C6: at (-0.197, -0.359, 1.320)
C7: at (1.008, 0.140, 0.617)
C8: at (1.637, 1.341, 0.577)
C9: at (2.719, 1.203, -0.353)
C10: at (2.661, -0.071, -0.807)
O11: at (1.626, -0.739, -0.226)
H12: at (-1.344, -0.408, -2.249)
H13: at (-1.766, 1.314, -2.140)
H14: at (-0.175, 0.758, -1.582)
H15: at (-0.960, -1.534, -0.318)
H16: at (-3.402, -1.118, 0.721)
H17: at (0.041, -1.231, 1.930)
H18: at (-0.562, 0.423, 1.986)
H19: at (1.357, 2.217, 1.134)
H20: at (3.439, 1.948, -0.640)
H21: at (3.256, -0.638, -1.499)